# Proton affinities, calculated (isolated molecules, 298.15 K, machine-learned potential, ±0.5 kcal/mol)

## FCCCCS

| ion formed | atom | proton affinity (kcal/mol) |
| --- | --- | --- |
| FCCCC[SH2+] | S | 194.7 |

## N#CCCCC(F)(F)F

| ion formed | atom | proton affinity (kcal/mol) |
| --- | --- | --- |
| [NH+]#CCCCC(F)(F)F | N | 188.7 |

## N#CCCCC1CC1

| ion formed | atom | proton affinity (kcal/mol) |
| --- | --- | --- |
| [NH+]#CCCCC1CC1 | N | 193.2 |

## N#CCCCCC1CC1

| ion formed | atom | proton affinity (kcal/mol) |
| --- | --- | --- |
| [NH+]#CCCCCC1CC1 | N | 192.4 |